**Calculated reaction enthalpies from bond strengths (gas phase, 298.15 K, bond dissociation enthalpies in kcal/mol, from a machine-learned potential, ±0.5 kcal/mol)**

CC(=O)CCCC(C)=O + ammonia, N -> CC(=O)CC(N)CC(C)=O + hydrogen, [H][H]
Broken: C-H in CC(=O)CCCC(C)=O 98.9, N-H in ammonia, N 107.2
Formed: C-N in CC(=O)CC(N)CC(C)=O 86.2, H-H in hydrogen, [H][H] 104.1
ΔH = 206.1 - 190.3 = 15.8 kcal/mol